Enthalpies of homolysis of C=CCCO[SiH2]CCl, calculated (isolated molecules, 298.15 K, machine-learned potential, ±0.5 kcal/mol)

bond	radicals formed	enthalpy of homolysis (kcal/mol)
C-C	allyl radical ([CH2]C=C) + [CH2]O[SiH2]CCl	73.1
C-Cl	[CH2][SiH2]OCCC=C + chlorine atom ([Cl])	80.7
C-H	C=C[CH]CO[SiH2]CCl + hydrogen atom ([H])	86.7
C-Si	C=CCCO[SiH2] + [CH2]Cl	86.8
Si-H	C=CCCO[SiH]CCl + hydrogen atom ([H])	93.6
C-H	C=CCCO[SiH2][CH]Cl + hydrogen atom ([H])	94.4
C-H	C=CC[CH]O[SiH2]CCl + hydrogen atom ([H])	96.3
C-O	[CH2]CC=C + [O][SiH2]CCl	97.2
C-C	vinyl radical ([CH]=C) + [CH2]CO[SiH2]CCl	101.3
C-H	C=[C]CCO[SiH2]CCl + hydrogen atom ([H])	108.3
C-H	[CH]=CCCO[SiH2]CCl + hydrogen atom ([H])	111.3
O-Si	C=CCC[O] + [SiH2]CCl	115.6